# Geometry and vibrations, calculated (gas phase, Å, at the energy minimum)

## Cn1cnnn1, C2H4N4

Vibrational wavenumbers, cm⁻¹: 40, 219, 348, 663, 694, 730, 862, 980, 1041, 1067, 1124, 1161, 1202, 1261, 1319, 1450, 1462, 1492, 1523, 1548, 3076, 3163, 3173, 3289
Zero-point energy: 47.0 kcal/mol
Entropy at 298.15 K (vibrations below 60 cm^-1 counted as 60): 309.4 J/(mol K)
Rotational constants (GHz): 9.903, 3.831, 2.811

10
Cn1cnnn1 C2H4N4
N -2.0328 -0.6437 0.5013
C -1.1622 -0.2838 -0.4131
N -0.1357 -0.2184 1.4953
C 1.2723 0.4114 -0.3846
H 2.0362 -0.3313 -0.1762
H 1.5591 1.3636 0.0507
H -1.3386 -0.2089 -1.4703
N 0.0100 -0.0178 0.1758
H 1.1503 0.5204 -1.4574
N -1.3586 -0.5914 1.6785

## Cn1nc(Br)c(C(=O)Nc2nc(C(C)(C)C)ns2)c1S(C)(=O)=O, C12H16BrN5O3S2

Vibrational wavenumbers, cm⁻¹: 14, 24, 37, 46, 61, 64, 83, 113, 128, 138, 150, 156, 184, 185, 208, 212, 222, 235, 258, 264, 274, 279, 288, 307, 315, 324, 343, 349, 370, 384, 409, 415, 466, 500, 511, 546, 568, 571, 591, 623, 641, 661, 691, 721, 765, 770, 781, 797, 819, 852, 905, 954, 961, 969, 979, 982, 992, 1053, 1054, 1056, 1094, 1142, 1156, 1192, 1225, 1236, 1249, 1264, 1309, 1322, 1352, 1361, 1369, 1392, 1396, 1404, 1413, 1428, 1436, 1451, 1460, 1474, 1482, 1484, 1491, 1494, 1495, 1505, 1506, 1508, 1515, 1539, 1562, 1591, 1724, 3032, 3033, 3041, 3057, 3089, 3107, 3109, 3118, 3124, 3127, 3129, 3162, 3180, 3186, 3196, 3599
Zero-point energy: 182.9 kcal/mol
Entropy at 298.15 K (vibrations below 60 cm^-1 counted as 60): 687.7 J/(mol K)
Rotational constants (GHz): 0.296, 0.103, 0.081

39
Cn1nc(Br)c(C(=O)Nc2nc(C(C)(C)C)ns2)c1S(C)(=O)=O C12H16BrN5O3S2
H 5.2722 -0.1680 -3.0376
H 4.1376 -3.0307 -2.7211
N -3.7551 2.4120 1.7973
C -5.0588 3.0407 1.9840
H 3.6418 -0.6617 -3.5089
N -2.6929 3.0235 2.3421
C -4.7035 -1.1635 1.0457
Br 0.0473 2.7844 2.5799
H -4.8960 3.8393 2.6980
C -3.4024 1.2977 1.1168
H -5.3979 -1.7677 0.4645
H -3.7265 -1.6327 1.1087
C 4.7381 -2.6099 -1.9168
N 2.1470 -0.2169 -0.5734
C 4.2463 -0.2804 -2.6855
O -3.8943 0.0759 -1.0979
O -5.7888 1.0317 0.1890
H 5.0630 -1.3508 0.5007
O -1.6123 -1.0841 0.6154
H 0.3966 1.3352 0.3419
H -5.4242 3.4328 1.0414
N 2.1337 -2.4874 -0.9984
N 0.0533 0.3901 0.2698
C 2.7881 -1.3509 -1.0122
H -5.1206 -0.9400 2.0240
C 4.2125 -1.2433 -1.4953
C 5.0706 -0.6804 -0.3591
C 0.9388 -0.5499 -0.2139
C -1.2025 0.0627 0.6840
S -4.5364 0.3373 0.1476
H 5.7665 -2.5082 -2.2645
H 4.7189 -3.3117 -1.0848
C -2.0173 1.1718 1.2182
H -5.7701 2.3179 2.3665
H 4.7020 0.2935 -0.0421
H 3.8655 0.6990 -2.4014
C -1.6497 2.2853 1.9926
S 0.6082 -2.2216 -0.4172
H 6.1013 -0.5709 -0.6982

## Cn1nc(C(C)(C)CN)nc1Cn1ncnn1, C9H16N8

Vibrational wavenumbers, cm⁻¹: 14, 22, 37, 47, 84, 97, 134, 165, 191, 217, 226, 234, 240, 266, 270, 300, 333, 358, 362, 388, 413, 522, 556, 573, 661, 693, 712, 720, 784, 791, 820, 843, 898, 899, 922, 962, 963, 984, 1020, 1028, 1044, 1048, 1066, 1094, 1147, 1149, 1156, 1164, 1207, 1221, 1237, 1254, 1272, 1316, 1328, 1347, 1355, 1376, 1388, 1399, 1407, 1410, 1428, 1463, 1474, 1487, 1488, 1490, 1492, 1495, 1504, 1508, 1513, 1531, 1558, 1572, 1661, 3010, 3029, 3041, 3069, 3072, 3103, 3107, 3116, 3118, 3142, 3151, 3168, 3172, 3298, 3506, 3592
Zero-point energy: 172.2 kcal/mol
Entropy at 298.15 K (vibrations below 60 cm^-1 counted as 60): 548.5 J/(mol K)
Rotational constants (GHz): 0.971, 0.273, 0.245

33
Cn1nc(C(C)(C)CN)nc1Cn1ncnn1 C9H16N8
H -2.7911 0.0397 -1.9175
H 1.3238 -0.3840 3.6984
H -1.4697 -0.5865 2.8396
N 0.9040 0.4370 -0.1156
C -2.1185 0.8869 -2.0243
N 0.4919 -0.9746 -3.1998
C 0.1678 0.7017 2.2728
H 1.4003 -2.3853 2.6012
H 2.1941 -0.0138 2.2085
C 0.1870 -2.9636 -3.5583
H 1.9856 0.2498 -2.4517
N 0.8441 -2.1604 -2.7328
H -1.7182 0.8974 -3.0334
C 1.2335 -0.3494 2.6113
C 0.7145 2.0834 2.6427
N -1.0315 0.7702 -1.0769
N -0.3294 -1.0219 -4.2346
H -1.9003 1.1272 2.7618
H -0.9288 0.5202 4.1108
C -0.0872 0.6648 0.7934
C -1.1191 0.4230 3.0411
H -2.6601 1.8072 -1.8273
H 0.2301 -4.0347 -3.4963
H 1.6100 2.3147 2.0660
N -1.2774 0.8676 0.2493
N 0.8490 -1.6769 2.1380
H 0.6578 1.0541 -3.3197
C 0.2700 0.5047 -1.2719
N -0.5332 -2.2930 -4.4799
H 1.0518 -1.7511 1.1490
H -0.0312 2.8544 2.4513
H 0.9699 2.1097 3.7031
C 0.9106 0.2813 -2.5983

## Cn1nc(CCC(F)(F)F)nc1OCCC(F)F, C9H12F5N3O

Vibrational wavenumbers, cm⁻¹: 17, 21, 31, 38, 59, 63, 66, 104, 111, 140, 162, 182, 226, 250, 256, 311, 339, 364, 377, 430, 462, 515, 544, 552, 568, 582, 633, 677, 697, 725, 760, 796, 817, 866, 906, 953, 1003, 1010, 1039, 1054, 1076, 1092, 1131, 1137, 1143, 1160, 1160, 1183, 1248, 1257, 1263, 1284, 1288, 1314, 1333, 1343, 1358, 1400, 1408, 1425, 1439, 1450, 1457, 1476, 1485, 1494, 1498, 1511, 1524, 1541, 1582, 1620, 3065, 3066, 3071, 3078, 3081, 3112, 3123, 3128, 3136, 3143, 3145, 3170
Zero-point energy: 141.7 kcal/mol
Entropy at 298.15 K (vibrations below 60 cm^-1 counted as 60): 587.6 J/(mol K)
Rotational constants (GHz): 0.691, 0.142, 0.125

30
Cn1nc(CCC(F)(F)F)nc1OCCC(F)F C9H12F5N3O
H -3.2381 -0.1853 2.6788
H 1.3478 0.4964 3.4800
C 2.2872 -1.3916 -2.0585
H -0.1080 1.4682 3.1712
C -2.3630 0.5206 0.0935
C 2.5709 0.0070 -1.5205
C -3.7079 0.7268 0.7448
F 2.9283 -0.8895 -4.2707
N 0.2870 0.3155 -0.5419
F -5.1970 -0.0271 2.3859
C 3.1415 -1.7274 -3.2464
H 1.2467 -1.4760 -2.3668
H 1.5031 2.1946 2.9891
H -4.4930 0.5856 0.0021
F 4.4494 -1.6665 -2.9587
H -2.2233 1.1913 -0.7517
N 2.0788 0.6790 0.7962
H 2.4790 -2.1463 -1.2971
C 1.6487 0.3417 -0.4020
H -2.2326 -0.5028 -0.2527
H 3.5940 0.0813 -1.1586
O -1.3658 0.8079 1.0911
C -0.1135 0.6670 0.6595
N 0.9171 0.8945 1.4824
H 2.4404 0.7353 -2.3216
C -3.9602 -0.2433 1.8673
C 0.9186 1.2867 2.8696
H -3.7865 1.7391 1.1390
F -3.9437 -1.5177 1.3890
F 2.8941 -2.9649 -3.6923

## Cn1nc(CCC[C@@H]2[C@@H](Cl)[C@H](CN)[C@H](Br)C[C@@H]2O)cc1C=O, C15H23BrClN3O2

Vibrational wavenumbers, cm⁻¹: 8, 26, 38, 54, 61, 75, 87, 102, 108, 115, 154, 172, 180, 195, 207, 214, 232, 252, 272, 281, 294, 306, 309, 319, 367, 390, 394, 430, 441, 468, 494, 517, 527, 558, 617, 641, 655, 667, 706, 723, 761, 781, 798, 818, 825, 842, 869, 881, 886, 909, 958, 977, 1003, 1010, 1015, 1042, 1046, 1076, 1079, 1086, 1097, 1101, 1128, 1139, 1147, 1156, 1164, 1182, 1196, 1204, 1218, 1237, 1242, 1251, 1271, 1299, 1306, 1325, 1339, 1347, 1352, 1360, 1364, 1367, 1378, 1385, 1390, 1393, 1399, 1412, 1425, 1428, 1460, 1465, 1483, 1487, 1489, 1494, 1502, 1505, 1506, 1512, 1524, 1578, 1666, 1743, 2968, 2999, 3002, 3014, 3017, 3024, 3036, 3055, 3061, 3072, 3075, 3091, 3104, 3110, 3114, 3123, 3130, 3159, 3180, 3258, 3503, 3592, 3608
Zero-point energy: 237.4 kcal/mol
Entropy at 298.15 K (vibrations below 60 cm^-1 counted as 60): 665.7 J/(mol K)
Rotational constants (GHz): 0.365, 0.107, 0.092

45
Cn1nc(CCC[C@@H]2[C@@H](Cl)[C@H](CN)[C@H](Br)C[C@@H]2O)cc1C=O C15H23BrClN3O2
C 1.0890 -0.9051 -2.5728
H 1.7334 -1.4992 0.8351
H 1.9783 2.2004 1.5493
H -2.8589 0.1880 -6.0740
H 1.7981 -0.2186 -2.1136
C 1.8618 1.1316 1.7206
H -0.3086 1.2426 -0.5768
H 0.8086 0.7716 5.8235
H -2.3225 3.3298 -3.4262
N -0.5436 0.9385 -2.4436
H 0.9571 -0.6271 6.6280
H -0.8731 -0.6953 2.1800
H -0.6983 -0.5861 4.6763
H -0.8845 -0.8791 -0.5759
H -0.5640 -2.4658 0.0673
H -3.3522 2.2739 -2.4558
H 1.6057 -1.3719 -3.4123
C 0.7725 -0.9708 0.7982
H 1.5582 -2.5722 -1.3008
C -2.8521 0.8957 -5.2299
C 1.0750 0.5255 0.5690
C 0.6687 -2.0059 -1.5878
H 2.8610 0.6828 1.7208
C -0.0804 -1.5736 -0.3252
H -0.6948 -1.1140 -5.0046
C 0.1176 -1.1498 2.1719
O -0.1067 1.2749 0.3718
H 1.7075 0.6067 -0.3189
C -1.7933 0.6483 -4.2575
Br -0.2868 2.0126 3.4521
H 0.0267 -2.7008 -2.1345
O -3.6689 1.7884 -5.1488
C -0.0657 -0.1239 -3.1073
H 0.4056 -1.9386 4.8839
C 0.3590 -0.8700 4.6934
N 1.1239 -0.1865 5.7347
Cl -0.1584 -2.9111 2.4821
C -0.8251 -0.3461 -4.2619
H -1.8272 2.8919 -1.7686
H 1.9386 -1.1039 3.2807
C -2.3243 2.5508 -2.6705
C 1.2826 0.8729 3.0962
N -1.5846 1.3947 -3.1458
H 1.9807 1.1939 3.8626
C 0.9641 -0.6001 3.3158

## Cn1nc(CCC[C@@H]2[C@H](Cl)[C@@H](CN)[C@@H](Br)C[C@@H]2O)cc1C=O, C15H23BrClN3O2

Vibrational wavenumbers, cm⁻¹: 15, 29, 37, 58, 67, 82, 94, 99, 113, 133, 148, 160, 172, 177, 196, 204, 215, 221, 251, 255, 260, 284, 295, 324, 331, 388, 396, 423, 445, 470, 534, 568, 580, 597, 617, 632, 653, 670, 678, 705, 754, 770, 802, 815, 834, 843, 860, 884, 902, 930, 957, 978, 987, 1010, 1026, 1040, 1063, 1067, 1079, 1086, 1094, 1100, 1113, 1140, 1148, 1156, 1157, 1178, 1202, 1218, 1235, 1237, 1256, 1271, 1278, 1296, 1308, 1317, 1332, 1342, 1350, 1360, 1362, 1369, 1374, 1377, 1383, 1402, 1409, 1418, 1423, 1433, 1459, 1477, 1486, 1490, 1492, 1493, 1501, 1506, 1509, 1525, 1526, 1578, 1661, 1743, 2965, 2992, 3004, 3030, 3032, 3033, 3046, 3048, 3058, 3069, 3074, 3088, 3093, 3111, 3113, 3113, 3132, 3158, 3179, 3256, 3501, 3587, 3615
Zero-point energy: 237.4 kcal/mol
Entropy at 298.15 K (vibrations below 60 cm^-1 counted as 60): 669.3 J/(mol K)
Rotational constants (GHz): 0.392, 0.097, 0.087

45
Cn1nc(CCC[C@@H]2[C@H](Cl)[C@@H](CN)[C@@H](Br)C[C@@H]2O)cc1C=O C15H23BrClN3O2
C 0.3524 -2.9469 -0.3515
H 2.0198 2.3810 -3.2390
H 2.4613 -2.5219 2.3432
H 1.5832 -3.3294 4.4611
H -0.3379 -3.6630 0.0976
C -0.8378 0.4885 1.0747
O 1.2491 4.8792 -4.0093
H 0.0571 0.0990 -1.3430
H -0.4272 -3.4714 2.3542
O 0.5042 -0.7539 -1.2227
N 0.0640 2.6460 -2.5507
C 0.8905 -1.1414 1.9211
H 0.0197 -3.7247 4.6223
H 2.3562 -2.2464 -0.0618
C -1.1643 4.0506 -1.3801
N -0.6587 1.8902 -1.7178
H -0.9091 0.8319 2.1106
C -2.3710 2.2174 0.0418
H 0.0802 6.0470 -2.8509
H -0.0598 1.0926 0.6108
H 0.9590 -4.5424 2.4780
C -1.4158 2.7276 -0.9962
C -0.3735 -0.9666 1.0708
C 0.4211 5.0394 -3.1376
H -3.3909 2.3797 -0.3135
H 0.6558 -0.9074 2.9563
C 1.0181 2.0191 -3.4495
H 0.5142 -3.2454 -1.3856
C -2.1682 0.7411 0.3693
H -1.2846 -1.6545 -0.7435
H 0.7696 2.2552 -4.4796
C -0.2681 -1.5536 -0.3480
C 1.4782 -2.5549 1.8677
H -1.6061 4.9511 -0.9899
H -2.2248 0.1785 -0.5626
N 0.6589 -3.1513 4.0889
C 0.6134 -3.5245 2.6742
Br 2.5567 -4.6735 0.2378
C -0.2088 3.9626 -2.3819
H -1.1363 -1.5661 1.5840
H -2.2592 2.8217 0.9451
H 0.9603 0.9495 -3.2767
C 1.6622 -2.9385 0.4063
Cl 2.1908 0.0341 1.4822
H -2.9941 0.3947 0.9932